## Bonds broken and formed, calculated (isolated molecules, 298.15 K, bond dissociation enthalpies in kcal/mol, machine-learned potential, ±0.6 kcal/mol)

CCc1cc2cccc(C3CC3)c2[nH]1 + ClCl → Cl + CCc1cc2c(Cl)ccc(C3CC3)c2[nH]1: ΔH -30.5 kcal/mol
  broken: H-C in CCc1cc2cccc(C3CC3)c2[nH]1 113.1, Cl-Cl in ClCl 57.8
  formed: H-Cl in Cl 103.0, C-Cl in CCc1cc2c(Cl)ccc(C3CC3)c2[nH]1 98.4

C=CCOCC=CCC(C)=O + OO → CC(=O)CC=CCOO + C=CCO: ΔH -4.0 kcal/mol
  broken: O-C in C=CCOCC=CCC(C)=O 72.1, O-O in OO 50.1
  formed: O-O in CC(=O)CC=CCOO 47.0, C-O in C=CCO 79.2